Relaxed molecules: computed positions (Å); atoms in the order of the SMILES, hydrogens last

**COC(=O)/C=C\C=O**

Bonds of each atom but hydrogen, with their lengths:
C1: O2 1.433, H9 1.083, H10 1.087, H11 1.085
O2: C1 1.433, C3 1.342
C3: O2 1.342, O4 1.207, C5 1.483
O4: C3 1.207
C5: C3 1.483, C6 1.341, H12 1.081
C6: C5 1.341, C7 1.480, H13 1.084
C7: C6 1.480, O8 1.214, H14 1.095
O8: C7 1.214

Double bonds: C3=O4, C5=C6, C7=O8

Angles: C1–O2–C3 114°, O2–C3–O4 123°, O2–C3–C5 110°, O4–C3–C5 127°, C3–C5–C6 125°, C5–C6–C7 127°, C6–C7–O8 120°

14
COC(=O)/C=C\C=O
C -1.068 1.925 -1.647
O -0.119 0.865 -1.475
C -0.146 0.289 -0.263
O -0.898 0.627 0.618
C 0.870 -0.790 -0.204
C 1.110 -1.574 0.857
C 0.430 -1.531 2.171
O 0.744 -2.310 3.047
H -0.905 2.301 -2.649
H -2.079 1.541 -1.538
H -0.901 2.702 -0.908
H 1.441 -0.928 -1.111
H 1.879 -2.334 0.786
H -0.354 -0.781 2.316

**C/[N+]([O-])=C\C(C)(C)C**

Bonds of each atom but hydrogen, with their lengths:
C1: N2 1.467, H9 1.085, H10 1.080, H11 1.085
N2: C1 1.467, O3 1.278, C4 1.307
O3: N2 1.278
C4: N2 1.307, C5 1.513, H12 1.082
C5: C4 1.513, C6 1.534, C7 1.533, C8 1.534
C6: C5 1.534, H13 1.088, H14 1.090, H15 1.091
C7: C5 1.533, H16 1.091, H17 1.091, H18 1.090
C8: C5 1.534, H19 1.090, H20 1.088, H21 1.090

Double bond: N2=C4

Angles: C1–N2–O3 113°, C1–N2–C4 124°, O3–N2–C4 123°, N2–C4–C5 129°, C4–C5–C6 113°, C4–C5–C7 105°, C4–C5–C8 113°, C6–C5–C7 107°, C6–C5–C8 111°, C7–C5–C8 108°

21
C/[N+]([O-])=C\C(C)(C)C
C -2.353 0.256 0.491
N -1.713 -0.952 -0.040
O -2.542 -1.905 -0.236
C -0.435 -1.057 -0.292
C 0.664 -0.031 -0.123
C 0.866 0.385 1.340
C 1.947 -0.731 -0.584
C 0.462 1.200 -1.016
H -3.105 0.556 -0.232
H -1.645 1.053 0.661
H -2.842 -0.033 1.416
H -0.184 -2.035 -0.680
H 0.020 0.935 1.746
H 1.030 -0.492 1.966
H 1.745 1.026 1.416
H 1.866 -1.049 -1.624
H 2.151 -1.611 0.027
H 2.794 -0.051 -0.499
H 1.335 1.849 -0.943
H -0.411 1.787 -0.738
H 0.348 0.898 -2.057

**COc1ccc([C@@H]2C(=O)NC(=O)[C@H]2N)cc1**

Bonds of each atom but hydrogen, with their lengths:
C1: O2 1.414, H17 1.085, H18 1.091, H19 1.091
O2: C1 1.414, C3 1.358
C3: O2 1.358, C4 1.391, C16 1.397
C4: C3 1.391, C5 1.395, H20 1.079
C5: C4 1.395, C6 1.388, H21 1.083
C6: C5 1.388, C7 1.499, C15 1.398
C7: C6 1.499, C8 1.526, C13 1.537, H22 1.093
C8: C7 1.526, O9 1.202, N10 1.390
O9: C8 1.202
N10: C8 1.390, C11 1.379, H23 1.008
C11: N10 1.379, O12 1.205, C13 1.520
O12: C11 1.205
C13: C7 1.537, C11 1.520, N14 1.447, H24 1.099
N14: C13 1.447, H25 1.013, H26 1.011
C15: C6 1.398, C16 1.383, H27 1.083
C16: C3 1.397, C15 1.383, H28 1.080

Double bonds: C8=O9, C11=O12
Aromatic bonds: C3:C4, C3:C16, C4:C5, C5:C6, C6:C15, C15:C16

Angles: C1–O2–C3 117°, O2–C3–C4 125°, O2–C3–C16 116°, C4–C3–C16 120°, C3–C4–C5 119°, C4–C5–C6 122°, C5–C6–C7 120°, C5–C6–C15 118°, C7–C6–C15 121°, C6–C7–C8 115°, C6–C7–C13 116°, C8–C7–C13 104°, C7–C8–O9 128°, C7–C8–N10 107°, O9–C8–N10 125°, C8–N10–C11 114°, N10–C11–O12 126°, N10–C11–C13 107°, O12–C11–C13 127°, C7–C13–C11 104°, C7–C13–N14 114°, C11–C13–N14 110°, C6–C15–C16 121°, C3–C16–C15 120°

28
COc1ccc([C@@H]2C(=O)NC(=O)[C@H]2N)cc1
C -4.705 -0.276 1.103
O -3.915 -0.726 0.020
C -2.616 -0.332 0.003
C -2.031 0.495 0.956
C -0.683 0.834 0.833
C 0.091 0.361 -0.218
C 1.553 0.683 -0.287
C 2.073 1.034 -1.678
O 1.528 1.669 -2.541
N 3.357 0.509 -1.771
C 3.734 -0.257 -0.688
O 4.829 -0.718 -0.488
C 2.500 -0.433 0.181
N 2.859 -0.357 1.581
C -0.516 -0.465 -1.168
C -1.851 -0.809 -1.064
H -5.692 -0.699 0.950
H -4.773 0.813 1.117
H -4.303 -0.626 2.055
H -2.600 0.886 1.785
H -0.235 1.483 1.575
H 1.767 1.557 0.334
H 3.968 0.702 -2.549
H 2.067 -1.398 -0.117
H 3.718 -0.873 1.728
H 2.144 -0.783 2.155
H 0.057 -0.832 -2.011
H -2.326 -1.441 -1.800